## Geometry (computed, isolated molecules, Å, at the energy minimum)

28
C10H14N2O2
C -1.730 -0.608 -2.899
N 0.493 -1.510 -0.108
C -1.437 -0.038 -0.189
H -3.473 0.684 -2.825
H -1.828 -0.834 -3.951
H 3.599 -0.373 0.774
C -0.523 -0.894 -0.810
H 1.215 -1.902 -0.686
C -2.471 0.495 -0.942
C 0.930 -1.029 1.188
H 1.630 -1.767 1.585
H 3.341 1.315 0.337
H 0.976 0.814 3.214
H 2.678 0.042 -0.678
H -1.369 0.218 0.855
O -4.353 1.832 -0.918
C -2.652 0.238 -2.289
H 2.562 0.046 3.103
H 2.370 1.740 2.659
O -3.220 1.646 0.917
C 2.876 0.330 0.354
C 1.603 0.345 1.188
H 0.016 -1.824 -2.671
C 1.891 0.763 2.624
C -0.686 -1.163 -2.179
H 0.908 1.065 0.747
N -3.420 1.392 -0.263
H 0.074 -1.024 1.864

Structure: CC(C)CNc1cccc([N+](=O)[O-])c1

27
C11H14N2
H -2.522 0.932 0.389
C 1.542 0.309 0.727
N 2.267 1.511 0.753
H -1.580 0.336 -1.952
H 3.262 1.361 0.714
H 0.844 2.944 0.248
H 1.907 -2.916 1.693
N 1.786 2.105 -2.645
C 2.139 -0.840 1.257
H -1.253 -1.349 -2.342
C -1.877 -1.025 -0.286
H -2.224 -2.054 -0.162
C 1.437 -2.031 1.286
H -0.226 1.107 -0.201
H 3.148 -0.787 1.646
C 1.800 2.338 -1.513
H -3.840 -0.206 0.124
C -2.819 -0.112 0.496
C -1.908 -0.689 -1.776
H -2.921 -0.787 -2.166
H -2.813 -0.356 1.557
C 0.244 0.235 0.232
C 0.134 -2.099 0.794
H -0.407 -3.035 0.819
C -0.471 -0.966 0.264
H 2.512 3.455 0.105
C 1.837 2.618 -0.060

Structure: CC(C)c1cccc(NCC#N)c1

28
C11H15NO
C -1.443 -2.997 -1.277
H -0.599 1.800 2.186
H 1.273 3.458 1.114
N -0.412 2.178 1.271
H -0.857 -0.396 1.396
H 0.778 -1.360 -2.444
H 1.305 -3.356 -1.232
H -0.244 4.159 0.578
C 0.852 0.700 -1.868
C 0.821 -3.375 -0.255
C -0.079 -1.043 -0.489
H -1.025 -2.960 -2.283
H 0.560 -4.409 -0.031
C -0.372 -0.091 0.475
H -0.884 -2.559 0.738
H 0.366 5.132 2.766
C 0.012 4.092 2.672
C 0.190 3.474 1.315
C -0.061 1.264 0.290
H -1.720 -4.030 -1.065
C -0.427 -2.495 -0.253
C 0.541 -0.636 -1.676
H 0.805 2.692 -1.074
H 1.545 -3.033 0.484
H -2.346 -2.388 -1.266
O -0.466 3.509 3.614
C 0.560 1.655 -0.897
H 1.330 1.014 -2.786

Structure: CC(C)c1cccc(NCC=O)c1